# Conformers (calculated, gas phase, atoms numbered as in the SMILES, hydrogens last, from a machine-learned potential, ±0.1 kcal/mol)

## CC[C@@]1(/C=N/O)CCCO[C@@H]2CCCN[C@@H]21

conformer: shape | relative energy (kcal/mol)
- 1: C1-C2-C3-C4 69°; C2-C3-C4-N5 17°; C4-N5-O6-H23 179°; O10 on C11 axial; C3 on C16 equatorial | 0.00
- 2: C1-C2-C3-C4 -170°; C2-C3-C4-N5 15°; C4-N5-O6-H23 179°; O10 on C11 axial; C3 on C16 equatorial | 0.79
- 3: C1-C2-C3-C4 -64°; C2-C3-C4-N5 135°; C4-N5-O6-H23 178° | 2.02
- 4: C1-C2-C3-C4 -68°; C2-C3-C4-N5 3°; C4-N5-O6-H23 -180°; O10 on C11 axial; C3 on C16 equatorial | 2.30
- 5: C1-C2-C3-C4 54°; C2-C3-C4-N5 118°; C4-N5-O6-H23 178° | 3.59

## CC[C@@]1(/C=N/O)CCCO[C@@H]2CCCN[C@H]21

- 1: C1-C2-C3-C4 -73°; C2-C3-C4-N5 112°; C4-N5-O6-H23 -179°; O10 on C11 equatorial; C3 on C16 equatorial | 0.00
- 2: C1-C2-C3-C4 -75°; C2-C3-C4-N5 1°; C4-N5-O6-H23 178°; O10 on C11 equatorial; C3 on C16 equatorial | 0.93
- 3: C1-C2-C3-C4 -70°; C2-C3-C4-N5 112°; C4-N5-O6-H23 180°; O10 on C11 equatorial; C3 on C16 equatorial | 1.82
- 4: C1-C2-C3-C4 61°; C2-C3-C4-N5 32°; C4-N5-O6-H23 178°; O10 on C11 equatorial; C3 on C16 equatorial | 2.52